Reaction thermochemistry (computed, gas phase, 298.15 K, ±1 kcal/mol)

reaction	ΔH (kcal/mol)	ΔG (kcal/mol)
Cc1cc2ccc(Cc3ccccc3)cc2o1 + ClCl = Cc1cc2ccc(Cc3cccc(Cl)c3)cc2o1 + Cl	-29.7	-28.9
Cc1cc2ccc(Cc3ccccc3)cc2o1 + O[N+](=O)[O-] = Cc1cc2cc([N+](=O)[O-])c(Cc3ccccc3)cc2o1 + O	-28.8	-26.9
Cc1cc2ccc(Cc3ccccc3)cc2o1 + ClCl = ClCc1cc2ccc(Cc3ccccc3)cc2o1 + Cl	-25.2	-24.6
Cc1cc2ccc(Cc3ccccc3)cc2o1 + C = Cc1ccc2cc(C)oc2c1 + Cc1ccccc1	2.8	-1.2